Reaction thermochemistry, computed (isolated molecules, 298.15 K, from a machine-learned potential, ±0.8 kcal/mol)

| reaction | type | heat of reaction (kcal/mol) | ΔG (kcal/mol) |
| --- | --- | --- | --- |
| C=COC(C)C=C[Si](C)(C)C + 1,3-butadiene, C=CC=C → CC(C=C[Si](C)(C)C)OC1CC=CCC1 | Diels-Alder reaction with 1,3-butadiene | -37.9 | -22.8 |
| C=COC(C)C=C[Si](C)(C)C + hydrogen chloride, Cl → C=COC(C)CC(Cl)[Si](C)(C)C | addition of hydrogen chloride to the C=C bond | -14.8 | -3.8 |
| C=COC(C)C=C[Si](C)(C)C + chlorine, ClCl → C=COC(C)(Cl)C=C[Si](C)(C)C + hydrogen chloride, Cl | chlorination of a saturated carbon | -32.1 | -31.4 |
| C=COC(C)C=C[Si](C)(C)C + 1,3-butadiene, C=CC=C → C=COC(C)C1CC=CCC1[Si](C)(C)C | Diels-Alder reaction with 1,3-butadiene | -34.9 | -19.0 |